Reaction enthalpies from bond strengths (computed, gas phase, 298.15 K, bond dissociation enthalpies in kJ/mol, machine-learned potential, ±2 kJ/mol)

COC1CCC1Cl + C → CC1CCC1Cl + CO: ΔH -8.6 kJ/mol
  broken: C-O in COC1CCC1Cl 374.6, C-H in C 438.0
  formed: C-C in CC1CCC1Cl 383.1, O-H in CO 438.1

COC1CCCC1(N)N + S → NS + COC1CCCC1N: ΔH 70.9 kJ/mol
  broken: N-C in COC1CCCC1(N)N 347.4, S-H in S 380.5
  formed: N-S in NS 278.6, C-H in COC1CCCC1N 378.4

COC1CCCCCO1 + N → CN + OC1CCCCCO1: ΔH 15.5 kJ/mol
  broken: C-O in COC1CCCCCO1 352.0, N-H in N 448.6
  formed: C-N in CN 352.4, O-H in OC1CCCCCO1 432.7